Reaction enthalpies from bond strengths, calculated (gas phase, 298.15 K, bond dissociation enthalpies in kJ/mol, ±2 kJ/mol):

CC(CCC=O)C(C)(C)C + [H][H] → CCC(C)(C)C + CCC=O; broken C-C in CC(CCC=O)C(C)(C)C 358, H-H in [H][H] 435; formed C-H in CCC(C)(C)C 415, C-H in CCC=O 425; ΔH 793 - 840 = -47 kJ/mol